Bond dissociation enthalpies (computed, gas phase, 298.15 K, some bonds left out, ±0.5 kcal/mol)

**CC(=O)CC(N)CCl**

bond: radicals formed | bond dissociation enthalpy (kcal/mol)
C-C: [CH2]C(C)=O + N[CH]CCl | 76.0
C-C: CC(=O)C[CH]N + [CH2]Cl | 82.4
C-C: acetyl radical (C[C]=O) + [CH2]C(N)CCl | 84.8
C-C: methyl radical ([CH3]) + NC(CCl)C[C]=O | 85.5
C-Cl: [CH2]C(N)CC(C)=O + chlorine atom ([Cl]) | 85.8
C-N: CC(=O)C[CH]CCl + amino radical ([NH2]) | 87.0
C-H: CC(=O)C[C](N)CCl + hydrogen atom ([H]) | 87.5
C-H: CC(=O)[CH]C(N)CCl + hydrogen atom ([H]) | 94.6
C-H: [CH2]C(=O)CC(N)CCl + hydrogen atom ([H]) | 96.9
C-H: CC(=O)CC(N)[CH]Cl + hydrogen atom ([H]) | 98.7
N-H: CC(=O)CC([NH])CCl + hydrogen atom ([H]) | 101.4

**CC(=O)NCC(N)CS**

C-S: [CH2]C(N)CNC(C)=O + sulfanyl radical ([SH]) | 76.5
C-C: CC(=O)NC[CH]N + [CH2]S | 77.5
C-C: [CH2]NC(C)=O + N[CH]CS | 77.6
C-N: CC(=O)NC[CH]CS + amino radical ([NH2]) | 86.6
S-H: CC(=O)NCC(N)C[S] + hydrogen atom ([H]) | 87.8
C-C: methyl radical ([CH3]) + NC(CS)CN[C]=O | 89.1
C-H: CC(=O)N[CH]C(N)CS + hydrogen atom ([H]) | 95.1
C-H: CC(=O)NCC(N)[CH]S + hydrogen atom ([H]) | 95.3
C-N: acetyl radical (C[C]=O) + [NH]CC(N)CS | 97.6
C-N: CC([NH])=O + [CH2]C(N)CS | 98.2
C-H: [CH2]C(=O)NCC(N)CS + hydrogen atom ([H]) | 98.5
N-H: CC(=O)NCC([NH])CS + hydrogen atom ([H]) | 101.6
N-H: CC(=O)[N]CC(N)CS + hydrogen atom ([H]) | 107.4

**CC(=O)OCC(N)CN**

C-C: CC(=O)OC[CH]N + [CH2]N | 74.4
C-C: [CH2]OC(C)=O + N[CH]CN | 82.5
C-N: [CH2]C(N)COC(C)=O + amino radical ([NH2]) | 87.5
C-N: CC(=O)OC[CH]CN + amino radical ([NH2]) | 88.9
C-O: CC([O])=O + [CH2]C(N)CN | 89.9
C-H: CC(=O)OCC(N)[CH]N + hydrogen atom ([H]) | 91.5
C-H: CC(=O)OC[C](N)CN + hydrogen atom ([H]) | 91.9
C-C: methyl radical ([CH3]) + NCC(N)CO[C]=O | 94.6
C-O: acetyl radical (C[C]=O) + NCC(N)C[O] | 99.1
C-H: [CH2]C(=O)OCC(N)CN + hydrogen atom ([H]) | 99.3
C-H: CC(=O)O[CH]C(N)CN + hydrogen atom ([H]) | 99.5
N-H: CC(=O)OCC(N)C[NH] + hydrogen atom ([H]) | 100.3
N-H: CC(=O)OCC([NH])CN + hydrogen atom ([H]) | 101.1

**CC(C)(C)CC(N)CS**

C-C: CC(C)(C)C[CH]N + [CH2]S | 75.3
C-S: [CH2]C(N)CC(C)(C)C + sulfanyl radical ([SH]) | 75.6
C-C: [CH2]C(C)(C)C + N[CH]CS | 79.3
C-N: CC(C)(C)C[CH]CS + amino radical ([NH2]) | 83.2
C-C: tert-butyl radical (C[C](C)C) + [CH2]C(N)CS | 84.3
C-C: methyl radical ([CH3]) + C[C](C)CC(N)CS | 84.4
S-H: CC(C)(C)CC(N)C[S] + hydrogen atom ([H]) | 86.4
C-H: CC(C)(C)C[C](N)CS + hydrogen atom ([H]) | 87.8
C-H: CC(C)(C)CC(N)[CH]S + hydrogen atom ([H]) | 93.5
C-H: CC(C)(C)[CH]C(N)CS + hydrogen atom ([H]) | 97.6
N-H: CC(C)(C)CC([NH])CS + hydrogen atom ([H]) | 100.4
C-H: [CH2]C(C)(C)CC(N)CS + hydrogen atom ([H]) | 101.7

**CC(C)CC(N)CBr**

C-Br: [CH2]C(N)CC(C)C + bromine atom ([Br]) | 72.2
C-C: [CH2]C(C)C + N[CH]CBr | 76.7
C-N: CC(C)C[CH]CBr + amino radical ([NH2]) | 82.8
C-H: CC(C)C[C](N)CBr + hydrogen atom ([H]) | 83.1
C-C: CC(C)C[CH]N + [CH2]Br | 83.4
C-C: isopropyl radical (C[CH]C) + [CH2]C(N)CBr | 87.7
C-C: methyl radical ([CH3]) + C[CH]CC(N)CBr | 87.7
C-H: C[C](C)CC(N)CBr + hydrogen atom ([H]) | 96.0
C-H: CC(C)CC(N)[CH]Br + hydrogen atom ([H]) | 98.8
C-H: CC(C)[CH]C(N)CBr + hydrogen atom ([H]) | 99.2
N-H: CC(C)CC([NH])CBr + hydrogen atom ([H]) | 101.4
C-H: [CH2]C(C)CC(N)CBr + hydrogen atom ([H]) | 101.7

**CC(C)CC(N)CC#N**

C-C: CC(C)C[CH]N + [CH2]C#N | 77.3
C-C: [CH2]C(C)C + N#CC[CH]N | 83.0
C-N: CC(C)C[CH]CC#N + amino radical ([NH2]) | 87.2
C-C: methyl radical ([CH3]) + C[CH]CC(N)CC#N | 87.8
C-C: isopropyl radical (C[CH]C) + [CH2]C(N)CC#N | 88.0
C-H: CC(C)C[C](N)CC#N + hydrogen atom ([H]) | 91.7
C-H: CC(C)CC(N)[CH]C#N + hydrogen atom ([H]) | 93.7
C-H: C[C](C)CC(N)CC#N + hydrogen atom ([H]) | 96.7
C-H: CC(C)[CH]C(N)CC#N + hydrogen atom ([H]) | 100.0
N-H: CC(C)CC([NH])CC#N + hydrogen atom ([H]) | 101.5
C-H: [CH2]C(C)CC(N)CC#N + hydrogen atom ([H]) | 101.8
C-C: [CH2]C(N)CC(C)C + [C]#N | 122.5